## Geometry (computed, gas phase, Å, at the energy minimum)

### CC/C=C/C=C\C=C\[N+](=O)[O-], C8H11NO2

22
C8H11NO2
C 1.3909 1.5100 -2.4817
C 2.1917 2.0370 -1.3025
C 1.7799 1.5091 0.0350
C 0.7865 0.6367 0.2663
C 0.4607 0.1871 1.6031
C -0.5125 -0.6865 1.9456
C -1.4031 -1.3281 1.0101
C -2.3520 -2.1869 1.3966
N -3.2244 -2.8088 0.4226
O -3.0839 -2.5419 -0.7634
O -4.0645 -3.5806 0.8730
H 1.7561 1.9416 -3.4114
H 0.3355 1.7636 -2.3874
H 1.4720 0.4264 -2.5615
H 2.1307 3.1286 -1.2713
H 3.2528 1.8141 -1.4456
H 2.3443 1.8754 0.8876
H 0.2077 0.2554 -0.5644
H 1.0655 0.6020 2.4014
H -0.6431 -0.9298 2.9922
H -1.3217 -1.1255 -0.0486
H -2.5692 -2.4989 2.4042

Rotational constants (GHz): 2.251, 0.377, 0.324

### N#Cc1ccc(CC(=O)OCc2ccco2)cc1, C14H11NO3

29
C14H11NO3
N -2.1723 -4.5656 -0.0063
C -1.9502 -3.4729 0.3073
C -1.6670 -2.1193 0.6872
C -2.5780 -1.1059 0.3880
C -2.2841 0.2051 0.7351
C -1.0916 0.5169 1.3855
C -0.7255 1.9565 1.6593
C 0.1436 2.3956 0.5056
O -0.2566 2.9285 -0.4955
O 1.4183 2.0101 0.7049
C 2.2233 1.9432 -0.4973
C 1.8935 0.7105 -1.2433
C 1.0218 0.4460 -2.2499
C 1.0567 -0.9699 -2.4498
C 1.9432 -1.4525 -1.5452
O 2.4658 -0.4463 -0.7976
C -0.1906 -0.5052 1.6867
C -0.4715 -1.8178 1.3421
H -3.5000 -1.3475 -0.1202
H -2.9791 0.9948 0.4847
H -1.6101 2.5862 1.6877
H -0.1733 2.0431 2.5924
H 2.0377 2.8212 -1.1080
H 3.2493 1.9310 -0.1441
H 0.4204 1.1752 -2.7630
H 0.4993 -1.5475 -3.1651
H 2.3022 -2.4399 -1.3217
H 0.7451 -0.2657 2.1722
H 0.2294 -2.6080 1.5681

Rotational constants (GHz): 0.619, 0.363, 0.272

### C=C[C@@H](F)N/C=C/[Si](C)(C)C, C8H16FNSi

27
C8H16FNSi
C 2.5695 2.3389 -3.9579
C 2.7106 1.7113 -2.7946
C 1.6811 1.7237 -1.7084
F 0.6016 2.5275 -2.1039
N 1.2648 0.4129 -1.3953
C 0.4877 0.1918 -0.2630
C -0.3200 -0.8581 -0.0560
Si -1.2642 -1.1166 1.5142
C -3.0923 -1.2258 1.1393
C -0.9467 0.3154 2.6733
C -0.7232 -2.7108 2.3284
H 3.3427 2.2848 -4.7096
H 1.6846 2.9173 -4.1753
H 3.5987 1.1347 -2.5710
H 2.0666 2.1910 -0.8005
H 1.0450 -0.1623 -2.1935
H 0.6207 0.9574 0.4940
H -0.4108 -1.5807 -0.8658
H -3.6703 -1.3932 2.0497
H -3.3039 -2.0500 0.4563
H -3.4517 -0.3078 0.6737
H -1.2590 1.2638 2.2341
H 0.1081 0.3938 2.9404
H -1.5104 0.1787 3.5975
H 0.3373 -2.6798 2.5808
H -0.8823 -3.5636 1.6666
H -1.2842 -2.8941 3.2464

Rotational constants (GHz): 2.266, 0.322, 0.314

### CC(C)(C)[C@@H]1CC[C@@H](C(F)(F)F)C[C@@](CN)(S(N)(=O)=O)C1, C13H25F3N2O2S

46
C13H25F3N2O2S
C 1.2728 2.1896 2.1499
C -0.0101 1.3743 2.3392
C -1.1056 2.3626 2.7512
C 0.1924 0.3611 3.4661
C -0.3930 0.6774 1.0017
C -1.7571 -0.0241 1.0680
C -2.4014 -0.3633 -0.2752
C -1.5291 -1.2057 -1.2053
C -2.3515 -1.7842 -2.3321
F -3.3741 -2.5212 -1.8875
F -2.8599 -0.8369 -3.1294
F -1.6077 -2.5934 -3.1129
C -0.3604 -0.4004 -1.7898
C 0.9133 -0.5098 -0.9538
C 1.6106 -1.8674 -1.1491
N 1.9237 -2.1789 -2.5469
S 2.0535 0.8092 -1.4663
N 2.2385 0.6924 -3.0819
O 3.3111 0.5023 -0.8621
O 1.4165 2.0690 -1.2286
C 0.6860 -0.3285 0.5599
H 1.4996 2.7302 3.0697
H 1.1569 2.9132 1.3431
H 2.1396 1.5741 1.9135
H -0.7506 2.9812 3.5758
H -2.0136 1.8655 3.0891
H -1.3626 3.0260 1.9231
H 1.0031 -0.3338 3.2437
H -0.7129 -0.2173 3.6547
H 0.4504 0.8806 4.3899
H -0.4485 1.4818 0.2628
H -1.6545 -0.9435 1.6525
H -2.4713 0.6006 1.6011
H -3.3339 -0.8940 -0.0792
H -2.6636 0.5593 -0.7986
H -1.1588 -2.0807 -0.6640
H -0.6614 0.6450 -1.8647
H -0.1385 -0.7358 -2.8029
H 2.5405 -1.8449 -0.5840
H 0.9683 -2.6262 -0.6909
H 2.6811 -2.8463 -2.5858
H 1.1311 -2.6128 -3.0022
H 2.3807 -0.2803 -3.3501
H 1.4736 1.1329 -3.5728
H 1.6525 -0.0862 0.9995
H 0.4246 -1.3125 0.9617

Rotational constants (GHz): 0.342, 0.241, 0.169

### C[P@@H]C(F)F, C2H5F2P

10
C2H5F2P
C -1.3088 0.1890 -0.5001
P 0.1641 1.1163 0.0873
C 1.1595 -0.3253 0.7154
F 0.5726 -0.8023 1.8509
F 1.2148 -1.3691 -0.1595
H -1.9230 0.8626 -1.0943
H -1.0476 -0.6834 -1.0917
H -1.8893 -0.1202 0.3666
H 0.8736 1.1773 -1.1321
H 2.1842 -0.0449 0.9574

Rotational constants (GHz): 5.532, 2.835, 2.650

### O=C(O)c1cc(NC[C@@H]2CC[C@@H]3CCNC[C@H]32)c[nH]1, C14H21N3O2

40
C14H21N3O2
O -4.6231 1.1978 -5.6490
C -4.7344 0.8361 -4.4985
O -5.9270 0.5998 -3.9186
C -3.6142 0.6114 -3.6046
C -3.5334 0.2016 -2.2871
C -2.1600 0.1615 -1.9507
N -1.6319 -0.2551 -0.7246
C -0.2205 0.0061 -0.5117
C 0.2100 -0.4433 0.8692
C -0.4797 0.3314 2.0221
C 0.5975 0.5283 3.1200
C 1.7577 -0.3553 2.6719
C 3.1536 -0.0549 3.1792
C 4.1449 -0.9784 2.4616
N 4.0621 -0.9476 1.0028
C 2.7045 -1.1760 0.5058
C 1.6948 -0.2432 1.1533
C -1.4493 0.5514 -3.0767
N -2.3503 0.8116 -4.0699
H -6.5884 0.7728 -4.5993
H -4.3677 -0.0469 -1.6545
H -2.1934 0.0713 0.0478
H 0.3384 -0.5475 -1.2707
H 0.0241 1.0727 -0.6407
H -0.0188 -1.5095 0.9640
H -0.8393 1.2980 1.6616
H -1.3445 -0.2105 2.4036
H 0.2332 0.2781 4.1152
H 0.9268 1.5690 3.1455
H 1.5193 -1.3979 2.9245
H 3.2277 -0.1947 4.2604
H 3.4020 0.9903 2.9664
H 3.9566 -2.0090 2.7755
H 5.1696 -0.7410 2.7456
H 4.3841 -0.0457 0.6725
H 2.4335 -2.2129 0.7296
H 2.7181 -1.0730 -0.5801
H 1.9625 0.7904 0.8860
H -0.3923 0.6537 -3.2397
H -2.1526 1.1094 -5.0079

Rotational constants (GHz): 1.264, 0.116, 0.109